Bond lengths and angles of CS(=O)(=O)c1nnc(S[C@H](O)C(F)F)o1, computed (isolated molecules, atoms numbered as in the SMILES, hydrogens last)

bond	length (Å)
C1-S2	1.755
S2=O3	1.426
S2=O4	1.426
S2-C5	1.779
C5:N6	1.284
N6:N7	1.401
N7:C8	1.299
C8-S9	1.724
S9-C10	1.849
C10-O11	1.380
C10-C12	1.516
C12-F13	1.350
C12-F14	1.353
C8:O15	1.355
O15:C5	1.353

angle	value (degrees)
C1-S2-O3	109.9
C1-S2-O4	109.7
C1-S2-C5	100.6
O3-S2-O4	120.9
O3-S2-C5	106.9
O4-S2-C5	106.8
S2-C5-N6	127.5
S2-C5-O15	118.3
N6-C5-O15	114.2
C5-N6-N7	105.3
N6-N7-C8	106.0
N7-C8-S9	128.8
N7-C8-O15	112.9
S9-C8-O15	118.3